Bond strengths of CS(=O)(=O)COc1cccc(C(F)(F)F)c1, computed (isolated molecules, 298.15 K, ±3 kJ/mol)

bond: radicals formed | bond dissociation enthalpy (kJ/mol)
C-S: methyl radical ([CH3]) + O=[S](=O)COc1cccc(C(F)(F)F)c1 | 302.9
C-S: C[S](=O)=O + [CH2]Oc1cccc(C(F)(F)F)c1 | 275.5
C-O: [CH2]S(C)(=O)=O + [O]c1cccc(C(F)(F)F)c1 | 280.7
C-O: CS(=O)(=O)C[O] + FC(F)(F)c1c[c]ccc1 | 427.7
C-C: CS(=O)(=O)COc1c[c]ccc1 + F[C](F)F | 461.2
C-F: CS(=O)(=O)COc1cccc([C](F)F)c1 + fluorine atom ([F]) | 498.5
C-H: [CH2]S(=O)(=O)COc1cccc(C(F)(F)F)c1 + hydrogen atom ([H]) | 439.2
C-H: CS(=O)(=O)[CH]Oc1cccc(C(F)(F)F)c1 + hydrogen atom ([H]) | 407.5
C-H: CS(=O)(=O)COc1[c]ccc(C(F)(F)F)c1 + hydrogen atom ([H]) | 474.4
C-H: CS(=O)(=O)COc1c[c]cc(C(F)(F)F)c1 + hydrogen atom ([H]) | 474.8
C-H: CS(=O)(=O)COc1cc[c]c(C(F)(F)F)c1 + hydrogen atom ([H]) | 481.8
C-H: CS(=O)(=O)COc1[c]c(C(F)(F)F)ccc1 + hydrogen atom ([H]) | 480.0